Enthalpies of homolysis (calculated, isolated molecules, 298.15 K, from a machine-learned potential, ±0.5 kcal/mol)

NCCC(=O)C(=O)CB(O)O

bond	radicals formed	enthalpy of homolysis (kcal/mol)
B-O	NCCC(=O)C(=O)C[B]O + hydroxyl radical, [OH]	153.8
O-H	NCCC(=O)C(=O)CB([O])O + hydrogen atom, [H]	119.9
C-B	[CH2]C(=O)C(=O)CCN + O[B]O	104.1
N-H	[NH]CCC(=O)C(=O)CB(O)O + hydrogen atom, [H]	102.8
C-H	NC[CH]C(=O)C(=O)CB(O)O + hydrogen atom, [H]	98.2
C-H	NCCC(=O)C(=O)[CH]B(O)O + hydrogen atom, [H]	95.0
C-H	N[CH]CC(=O)C(=O)CB(O)O + hydrogen atom, [H]	91.1
C-N	amino radical, [NH2] + [CH2]CC(=O)C(=O)CB(O)O	90.1
C-C	[CH2]CN + O=[C]C(=O)CB(O)O	88.4
C-C	NCCC(=O)[C]=O + [CH2]B(O)O	87.0
C-C	[CH2]N + [CH2]C(=O)C(=O)CB(O)O	79.6
C-C	NCC[C]=O + O=[C]CB(O)O	77.9

COc1cc2cccc(OC)c2[nH]1

bond	radicals formed	enthalpy of homolysis (kcal/mol)
C-H	COc1[c]c2cccc(OC)c2[nH]1 + hydrogen atom, [H]	120.6
C-H	COc1cc2[c]ccc(OC)c2[nH]1 + hydrogen atom, [H]	113.9
C-H	COc1cc2cc[c]c(OC)c2[nH]1 + hydrogen atom, [H]	113.3
C-H	COc1cc2c[c]cc(OC)c2[nH]1 + hydrogen atom, [H]	112.7
C-O	methoxy radical, C[O] + COc1cccc2c[c][nH]c12	108.7
C-O	COc1cc2ccc[c]c2[nH]1 + methoxy radical, C[O]	102.5
C-H	[CH2]Oc1cc2cccc(OC)c2[nH]1 + hydrogen atom, [H]	98.8
C-H	[CH2]Oc1cccc2cc(OC)[nH]c12 + hydrogen atom, [H]	97.7
N-H	COC1=Cc2cccc(OC)c2[N]1 + hydrogen atom, [H]	84.4
C-O	COc1cc2cccc([O])c2[nH]1 + methyl radical, [CH3]	58.0
C-O	methyl radical, [CH3] + COc1cccc2cc([O])[nH]c12	48.8

CS(=O)(=O)C1CCC(Br)CC1

bond	radicals formed	enthalpy of homolysis (kcal/mol)
C-H	[CH2]S(=O)(=O)C1CCC(Br)CC1 + hydrogen atom, [H]	104.4
C-H	CS(=O)(=O)C1[CH]CC(Br)CC1 + hydrogen atom, [H]	100.1
C-H	CS(=O)(=O)C1CC[C](Br)CC1 + hydrogen atom, [H]	98.2
C-H	CS(=O)(=O)C1C[CH]C(Br)CC1 + hydrogen atom, [H]	97.2
C-H	CS(=O)(=O)[C]1CCC(Br)CC1 + hydrogen atom, [H]	97.1
C-Br	CS(=O)(=O)C1CC[CH]CC1 + bromine atom, [Br]	72.1
C-S	C[S](=O)=O + BrC1CC[CH]CC1	72.0
C-S	methyl radical, [CH3] + O=[S](=O)C1CCC(Br)CC1	71.1

CN(CC(N)=O)C(=O)CCc1ccccc1

bond	radicals formed	enthalpy of homolysis (kcal/mol)
N-H	CN(CC([NH])=O)C(=O)CCc1ccccc1 + hydrogen atom, [H]	116.0
C-H	CN(CC(N)=O)C(=O)CCc1cc[c]cc1 + hydrogen atom, [H]	112.9
C-H	CN(CC(N)=O)C(=O)CCc1[c]cccc1 + hydrogen atom, [H]	112.8
C-H	CN(CC(N)=O)C(=O)CCc1c[c]ccc1 + hydrogen atom, [H]	112.5
C-C	[CH2]CC(=O)N(C)CC(N)=O + phenyl radical, [c]1ccccc1	104.0
C-N	CN(C[C]=O)C(=O)CCc1ccccc1 + amino radical, [NH2]	101.9
C-H	CN(CC(N)=O)C(=O)[CH]Cc1ccccc1 + hydrogen atom, [H]	94.8
C-H	[CH2]N(CC(N)=O)C(=O)CCc1ccccc1 + hydrogen atom, [H]	94.0
C-H	CN([CH]C(N)=O)C(=O)CCc1ccccc1 + hydrogen atom, [H]	92.8
C-N	C[N]CC(N)=O + O=[C]CCc1ccccc1	91.2
C-N	methyl radical, [CH3] + NC(=O)C[N]C(=O)CCc1ccccc1	90.3
C-C	CN([C]=O)CC(N)=O + [CH2]Cc1ccccc1	89.3
C-H	CN(CC(N)=O)C(=O)C[CH]c1ccccc1 + hydrogen atom, [H]	88.9
C-N	C[N]C(=O)CCc1ccccc1 + [CH2]C(N)=O	88.3
C-C	[CH2]N(C)C(=O)CCc1ccccc1 + N[C]=O	82.4
C-C	[CH2]C(=O)N(C)CC(N)=O + benzyl radical, [CH2]c1ccccc1	75.4